Proton affinities, computed (isolated molecules, 298.15 K, ±0.02 eV)

COC1CC1(C)Br:

ion formed: atom; proton affinity (eV)
- C[OH+]C1CC1(C)Br: O; 8.390

COC1CC1(F)Cl:

- C[OH+]C1CC1(F)Cl: O; 7.984

COC1CC1B(O)O:

- C[OH+]C1CC1B(O)O: O; 8.312
- COC1CC1B(O)[OH2+]: O; 8.144

COC1CC1C(N)=O:

- COC1CC1C(N)=[OH+]: O; 9.547
- C[OH+]C1CC1C(N)=O: O; 8.243

COC1CC1C=NO:

- COC1CC1C=[NH+]O: N; 9.326
- C[OH+]C1CC1C=NO: O; 8.738

COC1CC1OCc1ccccc1:

- COC1CC1[OH+]Cc1ccccc1: O; 8.896
- C[OH+]C1CC1OCc1ccccc1: O; 8.874

COC1CC1S(C)(=O)=O:

- COC1CC1S(C)(=O)=[OH+]: O; 8.761
- C[OH+]C1CC1S(C)(=O)=O: O; 8.720

COC1CC2CCCC21:

- C[OH+]C1CC2CCCC21: O; 8.626

COC1CC2CNCN(C(C)=O)C2CS1:

- COC1CC2C[NH2+]CN(C(C)=O)C2CS1: N; 9.890
- COC1CC2CNCN(C(C)=[OH+])C2CS1: O; 9.480
- COC1CC2CNCN(C(C)=O)C2C[SH+]1: S; 8.875
- C[OH+]C1CC2CNCN(C(C)=O)C2CS1: O; 8.450